Geometry, calculated (isolated molecules, Å, at the energy minimum):

15
C7H8
C -1.31 -0.68 1.20
C -2.06 1.17 -0.34
C -0.03 -0.71 0.49
C -2.28 0.35 0.68
H 4.00 0.21 -1.48
H 2.84 1.25 -0.49
C 3.08 0.30 -0.93
H -1.77 -1.67 1.14
C 2.26 -0.75 -0.81
H -1.12 1.15 -0.89
H -1.12 -0.49 2.26
H 2.52 -1.70 -1.27
C 1.02 -0.71 -0.10
H -2.81 1.88 -0.65
H -3.22 0.39 1.21

Structure: C=CC#CCC=C